Interaction energies (calculated, isolated molecules, molecules kept rigid in the shapes that they have in contact, zero with the same shapes far apart, from a machine-learned potential, ±0.004 eV)

CC(=O)CC=N and C1CCOC1, C···O:

distance (Å): energy (eV)
2.98: -0.139
3.18: -0.229
3.38: -0.250
3.58: -0.237
3.78: -0.211
4.08: -0.167
4.38: -0.128
4.88: -0.080
5.38: -0.051
6.38: -0.023
7.38: -0.012
9.38: -0.004

C=CC/C=C/O and CC(C)=O, H···O:

1.48: -0.172
1.68: -0.365
1.88: -0.407
2.08: -0.384
2.28: -0.338
2.58: -0.263
2.88: -0.200
3.38: -0.125
3.88: -0.080
4.88: -0.037
5.88: -0.019
7.88: -0.007

CO[C@@H](O)CCl and c1cc[nH]c1, O···H:

1.63: -0.111
1.83: -0.242
2.03: -0.271
2.23: -0.256
2.43: -0.227
2.73: -0.180
3.03: -0.140
3.53: -0.093
4.03: -0.063
5.03: -0.032
6.03: -0.018
8.03: -0.008

O=COCS and CNC(C)=O, O···H:

1.67: -0.104
1.87: -0.225
2.07: -0.252
2.27: -0.238
2.47: -0.208
2.77: -0.161
3.07: -0.120
3.57: -0.073
4.07: -0.045
5.07: -0.020
6.07: -0.010
8.07: -0.004

[SiH3]CCCl and O=c1cccc[nH]1, Si···O:

2.76: -0.218
2.96: -0.293
3.16: -0.311
3.36: -0.299
3.56: -0.272
3.86: -0.225
4.16: -0.180
4.66: -0.122
5.16: -0.083
6.16: -0.041
7.16: -0.022
9.16: -0.009

C[C@@H](Cl)[S@@](C)=O and c1cnc[nH]1, S···N:

3.13: -0.218
3.33: -0.395
3.53: -0.435
3.73: -0.412
3.93: -0.365
4.23: -0.287
4.53: -0.220
5.03: -0.142
5.53: -0.094
6.53: -0.046
7.53: -0.026
9.53: -0.011